# Calculated isomers (gas phase, 298.15 K)

## C8H9NO3 (±2 kJ/mol)

isomer	enthalpy above the lowest of these (kJ/mol)
COCc1cccc([N+](=O)[O-])c1	373
CC(=O)Nc1cocc1C(C)=O	61
Nc1cc(CO)cc(C(=O)O)c1	0
CC(=O)Nc1oc(C)cc1C=O	72
COC(=O)c1ccc(C(C)=O)[nH]1	25
COCc1ccc([N+](=O)[O-])cc1	372
C=Cc1oc(OC(C)=O)cc1N	154
C=C(C)c1cc(C(=O)OC)on1	232
CC(=O)Nc1ccc(C(C)=O)o1	68
COc1ccc(N)cc1C(=O)O	42
O=[N+]([O-])c1cccc(CCO)c1	326
CC(=O)Cc1cc([C@@H]2CO2)no1	321

## C18H34BrN3O (±1.4 kJ/mol)

isomer	enthalpy above the lowest of these (kJ/mol)
CC(C)(Br)[C@@H]1CCC[C@@]23N[C@H](CCO)C[C@@H](NCN)[C@@H]2CC[C@H]13	35
CC(C)(Br)[C@@H]1CCC[C@@]23N[C@H](CCO)C[C@H](NCN)[C@@H]2CC[C@H]13	16
CC(C)(Br)[C@@H]1CCC[C@@]23N[C@@H](CCO)C[C@@H](NCN)[C@@H]2CC[C@@H]13	1
CC(C)(Br)[C@@H]1CCC[C@@]23N[C@@H](CCO)C[C@H](NCN)[C@@H]2CC[C@@H]13	0

## C15H24O2Si (±3 kJ/mol)

isomer	enthalpy above the lowest of these (kJ/mol)
C[C@@H](CCc1ccccc1)OC(=O)C[Si](C)(C)C	0
C[C@@H](C[Si](C)(C)C)OC(=O)CCc1ccccc1	17

## C4H8F2Si (±0.7 kJ/mol)

isomer	enthalpy above the lowest of these (kJ/mol)
C/C([SiH3])=C/C(F)F	0
C/C([SiH3])=C\C(F)F	2